## Geometry and vibrations, computed (isolated molecules, Å, at the energy minimum)

### COc1ccc(CSCN(C)C)cc1, C11H17NOS

31
C11H17NOS
C -1.21 1.05 -1.74
H -0.77 -3.56 -0.27
H 0.47 3.12 -1.18
C 0.56 -1.04 -1.98
C -0.97 -2.73 -2.75
N -0.48 -1.98 -1.60
H 1.44 0.57 4.14
C 0.03 -2.88 -0.58
H 0.35 -2.31 0.29
C 0.28 2.50 -0.32
C 0.90 2.81 0.88
S -0.05 0.36 -2.95
H 0.06 1.60 4.58
H -1.34 -2.04 -3.50
C -0.57 1.40 -0.43
H -1.79 -3.37 -2.43
H -1.42 -0.26 0.61
H 0.87 -3.49 -0.94
O 1.33 2.39 3.14
H -2.02 0.33 -1.59
C -0.77 0.61 0.69
C 0.68 2.00 2.01
C -0.16 0.90 1.91
H -1.62 1.94 -2.23
C 1.11 1.60 4.29
H 1.70 2.05 5.08
H -0.19 -3.35 -3.20
H 1.55 3.66 0.98
H 1.34 -1.50 -2.60
H -0.35 0.26 2.76
H 1.02 -0.65 -1.08

Harmonic vibrations (cm^-1): 25, 41, 53, 84, 99, 105, 170, 229, 235, 255, 257, 270, 312, 343, 368, 385, 398, 424, 445, 462, 522, 556, 645, 692, 748, 756, 782, 825, 845, 848, 862, 871, 949, 967, 977, 1032, 1052, 1070, 1083, 1122, 1124, 1165, 1181, 1183, 1194, 1205, 1214, 1234, 1267, 1287, 1298, 1307, 1336, 1352, 1355, 1438, 1451, 1458, 1468, 1479, 1482, 1493, 1504, 1506, 1509, 1518, 1520, 1553, 1630, 1663, 2940, 2944, 2953, 3020, 3064, 3072, 3085, 3086, 3087, 3120, 3123, 3137, 3158, 3177, 3178, 3204, 3216
Zero-point energy: 7.198 eV
Entropy at 298.15 K (vibrations below 60 cm^-1 counted as 60): 512.4 J/(mol K)
Rotational constants (GHz): 1.098, 0.326, 0.273

### CCO[C@@]12CC[C@@H](C#N)Sc3[nH]nnc3[C@@H]1C[C@](C)(C=O)C2, C15H20N4O2S

42
C15H20N4O2S
H 0.33 2.63 0.53
H 2.39 -0.63 -0.05
C -0.19 0.58 0.22
H -3.34 2.75 -0.75
C -0.66 -3.11 0.42
C 0.57 1.67 0.99
H -1.98 2.25 1.29
C 2.87 2.64 0.50
H 2.55 3.07 -0.45
N 0.13 -2.57 -3.02
O 2.12 0.46 3.04
H 0.03 -3.53 -3.30
N -2.30 -4.77 -0.78
O -1.43 1.03 -0.30
C -3.61 1.92 -0.09
C 0.73 0.39 -1.00
H 2.73 3.39 1.28
H -2.21 -1.83 1.12
N 0.03 -0.46 -3.22
C 0.44 -0.72 -1.95
H 0.61 1.30 -1.58
C -1.58 -4.06 -0.23
H 3.94 2.42 0.42
C 2.14 0.37 -0.39
C 2.68 0.71 2.00
C -1.30 -1.73 0.51
H 0.61 -1.08 1.32
H 3.75 0.44 1.87
H -0.76 -0.33 2.07
C -2.39 1.44 0.66
H 2.89 0.66 -1.12
H -0.41 -3.49 1.41
C -0.38 -0.66 1.11
C 0.52 -2.10 -1.80
H -4.01 1.12 -0.70
S 0.94 -3.12 -0.47
H 0.31 1.72 2.05
N -0.15 -1.58 -3.86
C 2.07 1.38 0.79
H -1.64 -1.43 -0.48
H -2.66 0.61 1.33
H -4.38 2.26 0.60

Harmonic vibrations (cm^-1): 42, 42, 53, 56, 70, 82, 102, 115, 123, 138, 181, 207, 238, 243, 258, 264, 266, 273, 279, 302, 344, 349, 360, 368, 383, 394, 435, 460, 502, 514, 528, 556, 599, 609, 612, 650, 656, 718, 730, 768, 822, 824, 836, 846, 901, 908, 927, 958, 971, 975, 990, 1004, 1007, 1036, 1057, 1073, 1089, 1102, 1109, 1115, 1137, 1154, 1158, 1174, 1180, 1188, 1201, 1208, 1241, 1245, 1268, 1277, 1281, 1303, 1304, 1310, 1314, 1318, 1345, 1363, 1365, 1399, 1407, 1407, 1413, 1422, 1434, 1481, 1488, 1492, 1495, 1503, 1503, 1506, 1508, 1510, 1534, 1577, 1775, 2284, 2902, 3003, 3028, 3039, 3040, 3050, 3050, 3054, 3057, 3063, 3072, 3099, 3101, 3106, 3109, 3114, 3116, 3131, 3137, 3640
Zero-point energy: 9.348 eV
Entropy at 298.15 K (vibrations below 60 cm^-1 counted as 60): 627.1 J/(mol K)
Rotational constants (GHz): 0.348, 0.217, 0.202

### CCO[C@@]12CC[C@@H](C#N)Sc3[nH]nnc3[C@H]1C[C@@](C)(C=O)C2, C15H20N4O2S

42
C15H20N4O2S
H 3.10 2.65 -2.34
H -2.57 -2.08 0.30
C 0.68 -2.24 -0.46
S -3.10 1.46 1.45
H 1.71 -4.05 0.04
N -4.18 -1.49 3.30
C -1.54 1.33 2.18
C 2.92 0.15 -1.49
H 0.67 -0.48 -2.60
H -2.22 0.41 -1.10
H 1.02 -2.22 -1.50
H -4.25 -0.28 0.38
C -0.17 0.02 -0.63
C 2.16 2.18 -2.61
H 1.39 2.95 -2.66
H 1.60 2.81 -0.18
H 3.72 0.47 -0.80
C -3.42 -0.31 1.09
H -0.31 -2.70 -0.43
C 1.47 1.73 -0.19
O 3.02 -0.86 -2.13
H 2.14 1.32 0.57
C -2.22 -1.07 0.50
N 0.03 1.12 3.74
C -3.87 -0.98 2.31
C 1.65 -3.03 0.40
H -1.68 -1.17 -1.59
C 0.02 1.34 0.14
H 2.27 1.73 -3.60
H -0.66 2.06 -0.32
H 2.64 -2.58 0.34
N -1.28 1.21 3.50
H -1.45 -1.15 1.26
H 1.32 -3.03 1.43
C 0.47 0.38 -1.97
H -1.94 1.18 4.27
H -0.20 1.05 -2.51
N 0.64 1.17 2.59
C -0.29 1.29 1.60
C 1.75 1.12 -1.58
O 0.62 -0.93 0.07
C -1.63 -0.45 -0.77

Harmonic vibrations (cm^-1): 37, 45, 48, 58, 76, 94, 118, 134, 139, 144, 160, 207, 210, 238, 251, 260, 265, 280, 293, 296, 334, 348, 352, 369, 400, 407, 434, 460, 499, 518, 532, 559, 595, 606, 623, 643, 668, 710, 722, 770, 824, 826, 833, 857, 900, 903, 940, 948, 966, 982, 992, 996, 1018, 1025, 1059, 1069, 1089, 1099, 1104, 1118, 1127, 1135, 1152, 1162, 1187, 1190, 1206, 1209, 1228, 1240, 1270, 1287, 1293, 1305, 1309, 1314, 1319, 1338, 1346, 1361, 1367, 1383, 1398, 1404, 1406, 1418, 1434, 1483, 1490, 1491, 1492, 1500, 1501, 1505, 1506, 1507, 1530, 1582, 1774, 2284, 2914, 3012, 3027, 3034, 3041, 3047, 3050, 3052, 3061, 3069, 3070, 3085, 3102, 3104, 3110, 3115, 3118, 3131, 3138, 3640
Zero-point energy: 9.348 eV
Entropy at 298.15 K (vibrations below 60 cm^-1 counted as 60): 623.1 J/(mol K)
Rotational constants (GHz): 0.459, 0.197, 0.183

### CCO[C@@]12CC[C@@H](C#N)Sc3[nH]nnc3[C@H]1C[C@](C)(C=O)C2, C15H20N4O2S

42
C15H20N4O2S
N 3.39 -4.12 1.43
C -1.78 3.01 -0.99
C -3.58 1.52 -0.20
C 1.04 -3.38 0.52
H 0.76 1.18 -2.56
H -2.34 -0.27 -1.41
C 2.35 -3.82 1.02
C 0.07 -0.31 2.02
C -1.55 0.48 -1.28
H -0.07 -1.61 -2.03
C -0.91 0.01 0.95
H -1.25 0.81 -2.27
H 1.86 -2.47 -1.20
H -2.11 1.62 1.81
C -1.43 1.44 0.98
H -0.95 -2.20 -0.64
S -0.09 -3.13 1.95
H -0.70 3.13 -1.09
C -0.10 -1.58 -0.94
C 0.45 -1.56 2.46
H 0.58 -4.21 -0.02
C 2.60 1.72 -1.59
C 1.21 -2.16 -0.38
C -2.09 1.63 -0.42
N 1.58 -0.00 3.56
H -2.14 3.80 -0.32
H 1.92 -1.97 3.95
H 1.75 -1.39 0.17
H -0.59 2.13 1.09
O -4.27 0.57 -0.49
H -1.75 -0.68 1.05
O 0.77 0.68 -0.54
H -2.24 3.15 -1.96
H 3.27 1.32 -0.83
H -4.03 2.40 0.30
C 1.43 0.78 -1.79
H 3.16 1.83 -2.52
H 2.26 2.70 -1.27
H 1.78 -0.20 -2.13
N 1.39 -1.31 3.40
N 0.78 0.61 2.72
C -0.40 -0.14 -0.50

Harmonic vibrations (cm^-1): 26, 32, 44, 56, 73, 80, 119, 125, 133, 147, 151, 208, 214, 228, 247, 254, 265, 288, 294, 296, 341, 346, 358, 366, 396, 408, 451, 460, 498, 518, 535, 558, 591, 602, 606, 641, 687, 709, 722, 768, 806, 823, 842, 851, 893, 908, 944, 953, 954, 972, 982, 1010, 1016, 1029, 1050, 1071, 1085, 1102, 1103, 1122, 1134, 1138, 1154, 1174, 1184, 1187, 1204, 1209, 1223, 1242, 1268, 1287, 1291, 1299, 1310, 1312, 1321, 1338, 1358, 1361, 1363, 1382, 1398, 1405, 1406, 1420, 1432, 1485, 1489, 1491, 1493, 1498, 1501, 1504, 1506, 1508, 1535, 1584, 1774, 2284, 2906, 3004, 3027, 3034, 3039, 3044, 3049, 3051, 3056, 3060, 3070, 3086, 3101, 3102, 3111, 3116, 3122, 3130, 3135, 3643
Zero-point energy: 9.342 eV
Entropy at 298.15 K (vibrations below 60 cm^-1 counted as 60): 626.0 J/(mol K)
Rotational constants (GHz): 0.408, 0.200, 0.187

### C=C(/C=C\OC)C1CC1, C8H12O

21
C8H12O
C -1.81 -0.38 0.25
C -1.12 0.44 1.07
H 1.89 -1.14 0.67
C -2.23 -1.78 -1.55
H -3.24 -1.39 -1.66
H -1.82 -2.00 -2.53
C 0.69 1.86 1.82
H 0.51 0.81 -1.25
H 3.01 1.08 0.57
H 2.98 1.04 -1.25
C 0.21 1.01 0.89
H -1.64 0.70 1.98
C 1.85 -0.61 -0.27
O -1.38 -0.80 -0.96
H -2.24 -2.69 -0.95
H 0.10 2.10 2.70
C 2.51 0.74 -0.32
H 1.65 2.32 1.73
C 1.01 0.64 -0.31
H -2.79 -0.72 0.54
H 1.87 -1.24 -1.15

Harmonic vibrations (cm^-1): 31, 57, 69, 131, 175, 205, 260, 338, 367, 399, 495, 640, 704, 728, 767, 795, 802, 844, 896, 903, 936, 949, 972, 1026, 1048, 1079, 1121, 1134, 1153, 1183, 1202, 1214, 1229, 1287, 1315, 1400, 1451, 1458, 1471, 1492, 1505, 1514, 1517, 1650, 1706, 3022, 3091, 3143, 3147, 3152, 3154, 3158, 3177, 3182, 3231, 3244, 3247
Zero-point energy: 4.932 eV
Entropy at 298.15 K (vibrations below 60 cm^-1 counted as 60): 413.8 J/(mol K)
Rotational constants (GHz): 2.581, 1.123, 0.829

### CC(=O)NCS(=O)(=O)[C@@]1(N)[C@@H]2CCCN[C@@H]2C[C@@H]1S(N)(=O)=O, C11H22N4O5S2

44
C11H22N4O5S2
C -3.45 0.05 1.36
C -0.65 0.12 0.49
H 3.12 2.47 -1.79
H 0.95 5.27 -1.48
O 0.71 0.72 -2.08
O -0.31 -4.55 -1.11
N 1.43 -1.24 1.12
O 0.73 3.25 0.08
H 2.01 1.41 0.73
S 1.56 -0.00 -1.17
H 3.50 0.79 -0.06
O 2.48 -0.97 -1.70
C 0.51 -0.82 0.08
H -2.63 0.51 3.30
C 2.52 1.23 -0.22
H -1.12 -1.11 2.22
C -0.18 -2.01 -0.69
O 0.14 -3.76 1.20
H 1.05 4.04 -2.74
H 2.43 -3.01 0.00
C 1.53 4.44 -1.85
N -3.15 0.16 -0.06
H 0.07 -1.95 -1.75
H -3.26 1.12 -0.35
H -1.61 0.10 -1.43
N 1.93 -3.75 -0.49
S 0.33 -3.65 -0.22
C -1.03 -0.05 1.97
H -2.01 -2.28 0.43
H -2.28 1.71 2.06
C 1.55 3.35 -0.81
H 1.59 -0.48 1.77
N 2.59 2.46 -0.93
C -2.37 0.64 2.25
H -3.58 -1.01 1.60
H -4.41 0.53 1.53
H -0.39 1.17 0.32
C -1.82 -0.29 -0.44
H -0.25 0.37 2.60
H 2.14 -3.71 -1.48
H 2.53 4.77 -2.11
C -1.69 -1.81 -0.50
H -2.25 -2.25 -1.32
H 1.03 -2.00 1.66

Harmonic vibrations (cm^-1): 28, 37, 43, 65, 81, 88, 95, 104, 106, 141, 184, 193, 214, 232, 239, 259, 270, 287, 296, 305, 319, 338, 342, 350, 377, 404, 431, 456, 458, 480, 492, 499, 520, 534, 549, 562, 594, 600, 618, 650, 677, 703, 744, 758, 777, 808, 822, 847, 869, 892, 904, 911, 931, 947, 961, 980, 1012, 1016, 1043, 1051, 1061, 1070, 1079, 1126, 1132, 1138, 1152, 1166, 1176, 1189, 1193, 1207, 1219, 1242, 1253, 1261, 1279, 1282, 1312, 1317, 1325, 1329, 1339, 1355, 1356, 1370, 1378, 1392, 1403, 1405, 1409, 1434, 1446, 1478, 1487, 1493, 1495, 1502, 1509, 1515, 1541, 1604, 1671, 1765, 3020, 3024, 3034, 3054, 3055, 3064, 3070, 3071, 3080, 3082, 3096, 3097, 3130, 3146, 3172, 3174, 3466, 3485, 3532, 3572, 3600, 3631
Zero-point energy: 9.919 eV
Entropy at 298.15 K (vibrations below 60 cm^-1 counted as 60): 644.3 J/(mol K)
Rotational constants (GHz): 0.349, 0.212, 0.156